Electron affinities of radicals (computed, isolated molecules, 298.15 K, machine-learned potential, ±0.5 kcal/mol)

| radical | anion | electron affinity (kcal/mol) |
| --- | --- | --- |
| C=C([O])C=CCC#N | C=C([O-])C=CCC#N | 55.9 |
| C=C(O)C=C[CH]C#N | C=C(O)C=C[CH-]C#N | 43.9 |
| C=C([O])C=COC | C=C([O-])C=COC | 43.3 |